Conformers (calculated, isolated molecules, atoms numbered as in the SMILES, hydrogens last, from a machine-learned potential, ±0.4 kJ/mol)

CO/C(CN(C)C)=N\C[Si](C)(C)C

conformer: shape, relative energy (kJ/mol)
- 1: C1-O2-C3-C4 -13°; O2-C3-C4-N5 -66°; C3-C4-N5-C6 -69°; C3-N8-C9-Si10 94°; N8-C9-Si10-C11 51°, 0.00
- 2: C1-O2-C3-C4 -16°; O2-C3-C4-N5 -65°; C3-C4-N5-C6 -66°; C3-N8-C9-Si10 -94°; N8-C9-Si10-C11 179°, 0.35
- 3: C1-O2-C3-C4 12°; O2-C3-C4-N5 66°; C3-C4-N5-C6 -171°; C3-N8-C9-Si10 75°; N8-C9-Si10-C11 0°, 5.96
- 4: C1-O2-C3-C4 -8°; O2-C3-C4-N5 -68°; C3-C4-N5-C6 -75°; C3-N8-C9-Si10 74°; N8-C9-Si10-C11 -114°, 7.04

CO[C@](O)(C=O)Cc1ccc([N+](=O)[O-])cc1

- 1: C1-O2-C3-O4 49°; O2-C3-O4-H20 -111°; O2-C3-C5-O6 119°; O2-C3-C7-C8 -64°; C3-C7-C8-C9 -87°; hydrogen bond O4-H···O6 2.04 Å, 0.00
- 2: C1-O2-C3-O4 54°; O2-C3-O4-H20 -116°; O2-C3-C5-O6 124°; O2-C3-C7-C8 61°; C3-C7-C8-C9 102°; hydrogen bond O4-H···O6 2.03 Å, 0.52
- 3: C1-O2-C3-O4 -60°; O2-C3-O4-H20 -95°; O2-C3-C5-O6 114°; O2-C3-C7-C8 164°; C3-C7-C8-C9 -103°; hydrogen bond O4-H···O6 2.07 Å, 2.11
- 4: C1-O2-C3-O4 -48°; O2-C3-O4-H20 -102°; O2-C3-C5-O6 123°; O2-C3-C7-C8 58°; C3-C7-C8-C9 -80°; hydrogen bond O4-H···O6 2.04 Å, 5.79
- 5: C1-O2-C3-O4 58°; O2-C3-O4-H20 67°; O2-C3-C5-O6 -29°; O2-C3-C7-C8 -68°; C3-C7-C8-C9 -96°, 6.86

C[Si](C)(C)[C@H](O)/C=C\C(=O)S

- 1: C1-Si2-C5-O6 -177°; Si2-C5-O6-H22 -80°; Si2-C5-C7-C8 97°; C7-C8-C9-O10 -7°; C8-C9-S11-H25 179°; hydrogen bond O6-H···O10 1.77 Å, 0.00
- 2: C1-Si2-C5-O6 58°; Si2-C5-O6-H22 170°; Si2-C5-C7-C8 -92°; C7-C8-C9-O10 6°; C8-C9-S11-H25 -180°, 0.94
- 3: C1-Si2-C5-O6 -178°; Si2-C5-O6-H22 61°; Si2-C5-C7-C8 -89°; C7-C8-C9-O10 6°; C8-C9-S11-H25 -180°, 4.31
- 4: C1-Si2-C5-O6 -174°; Si2-C5-O6-H22 -151°; Si2-C5-C7-C8 119°; C7-C8-C9-O10 19°; C8-C9-S11-H25 -178°; hydrogen bond O6-H···O10 1.76 Å, 5.45
- 5: C1-Si2-C5-O6 -176°; Si2-C5-O6-H22 -79°; Si2-C5-C7-C8 98°; C7-C8-C9-O10 -11°; C8-C9-S11-H25 -3°; hydrogen bond O6-H···O10 1.77 Å, 6.56

[SiH3][C@H]1N[C@H]1[C@H]1CO1

- 1: N3-C4-C5-C6 -41°, 0.00
- 2: N3-C4-C5-C6 -23°, 3.92
- 3: N3-C4-C5-C6 -176°, 4.82
- 4: N3-C4-C5-C6 -165°, 7.69